# Calculated proton affinities of NCNc1nn[nH]n1 (gas phase, 298.15 K, ±1.9 kJ/mol)

| ion formed | atom | proton affinity (kJ/mol) |
| --- | --- | --- |
| [NH3+]CNc1nn[nH]n1 | N | 923.2 |
| NCNc1n[nH]n[nH+]1 | N | 912.2 |
| NCNc1nn[nH][nH+]1 | N | 866.2 |
| NC[NH2+]c1nn[nH]n1 | N | 865.7 |
| NCNc1n[nH][nH+]n1 | N | 818.8 |